# Bonds broken and formed, calculated (isolated molecules, 298.15 K, bond dissociation enthalpies in kcal/mol, ±0.6 kcal/mol)

CN1CCNC1 + ClCl → CN1CNCC1Cl + Cl; broken C-H in CN1CCNC1 91.4, Cl-Cl in ClCl 57.8; formed C-Cl in CN1CNCC1Cl 79.8, H-Cl in Cl 103.0; ΔH 149.2 - 182.8 = -33.6 kcal/mol

CNC(=CC1CCCCC(CO)C1)c1ccccc1 + ClCl → CNC(=CC1CC(CO)CCCC1Cl)c1ccccc1 + Cl; broken C-H in CNC(=CC1CCCCC(CO)C1)c1ccccc1 98.4, Cl-Cl in ClCl 57.8; formed C-Cl in CNC(=CC1CC(CO)CCCC1Cl)c1ccccc1 84.3, H-Cl in Cl 103.0; ΔH 156.2 - 187.3 = -31.1 kcal/mol